# Binding of pairs of molecules, computed (isolated molecules, best geometry found, against the relaxed molecules far apart, ±0.4 kJ/mol)

| pair | interaction energy (kJ/mol) |
| --- | --- |
| O=[N+]([O-])[C@@H](F)Cl with CF (fluoromethane) | -21.5 |